# Vibrations (calculated, isolated molecules, harmonic)

## CC(C)c1ccc(CC(=O)O)s1, C9H12O2S

Frequencies (harmonic, cm-1): 19, 27, 35, 61, 118, 158, 230, 242, 262, 274, 322, 391, 420, 450, 517, 547, 579, 608, 618, 647, 680, 747, 799, 818, 879, 897, 906, 934, 948, 973, 1018, 1069, 1122, 1140, 1177, 1192, 1233, 1238, 1262, 1321, 1333, 1342, 1384, 1400, 1404, 1423, 1475, 1492, 1496, 1506, 1512, 1538, 1599, 1818, 3032, 3033, 3037, 3077, 3106, 3112, 3120, 3122, 3138, 3201, 3216, 3772
Zero-point energy: 122.3 kcal/mol
Entropy at 298.15 K (vibrations below 60 cm^-1 counted as 60): 471.1 J/(mol K)
Rotational constants (GHz): 1.742, 0.436, 0.406

## CC(C)c1ccc(Cl)s1, C7H9ClS

Frequencies (harmonic, cm-1): 27, 89, 144, 199, 238, 260, 274, 308, 373, 412, 498, 527, 599, 602, 673, 747, 808, 880, 896, 934, 973, 998, 1051, 1085, 1139, 1175, 1232, 1241, 1315, 1341, 1386, 1404, 1424, 1492, 1496, 1499, 1509, 1517, 1590, 3032, 3033, 3038, 3105, 3111, 3122, 3124, 3207, 3235
Zero-point energy: 89.2 kcal/mol
Entropy at 298.15 K (vibrations below 60 cm^-1 counted as 60): 404.4 J/(mol K)
Rotational constants (GHz): 2.924, 0.642, 0.593